Bond dissociation enthalpies (computed, isolated molecules, 298.15 K, from a machine-learned potential, ±0.6 kcal/mol)

**CC(C)CNS(=O)(=O)c1cccc(Br)c1**

bond: radicals formed; bond dissociation enthalpy (kcal/mol)
C-H: CC(C)CNS(=O)(=O)c1[c]c(Br)ccc1 + [H] (hydrogen atom); 115.4
C-H: CC(C)CNS(=O)(=O)c1[c]ccc(Br)c1 + [H] (hydrogen atom); 115.0
C-H: CC(C)CNS(=O)(=O)c1cc[c]c(Br)c1 + [H] (hydrogen atom); 114.4
C-H: CC(C)CNS(=O)(=O)c1c[c]cc(Br)c1 + [H] (hydrogen atom); 113.2
C-H: [CH2]C(C)CNS(=O)(=O)c1cccc(Br)c1 + [H] (hydrogen atom); 101.7
N-H: CC(C)C[N]S(=O)(=O)c1cccc(Br)c1 + [H] (hydrogen atom); 101.0
C-H: C[C](C)CNS(=O)(=O)c1cccc(Br)c1 + [H] (hydrogen atom); 97.3
C-H: CC(C)[CH]NS(=O)(=O)c1cccc(Br)c1 + [H] (hydrogen atom); 95.1
C-N: [CH2]C(C)C + [NH]S(=O)(=O)c1cccc(Br)c1; 91.0
C-C: [CH3] (methyl radical) + C[CH]CNS(=O)(=O)c1cccc(Br)c1; 89.2
C-C: C[CH]C (isopropyl radical) + [CH2]NS(=O)(=O)c1cccc(Br)c1; 84.4
C-S: CC(C)CN[S](=O)=O + Brc1c[c]ccc1; 83.9
C-Br: CC(C)CNS(=O)(=O)c1c[c]ccc1 + [Br] (bromine atom); 81.7
N-S: CC(C)C[NH] + O=[S](=O)c1cccc(Br)c1; 75.1

**CC(C)CNS(=O)(=O)c1cccc(C#N)c1**

C-C: CC(C)CNS(=O)(=O)c1c[c]ccc1 + [C]#N; 132.4
C-H: CC(C)CNS(=O)(=O)c1[c]c(C#N)ccc1 + [H] (hydrogen atom); 115.8
C-H: CC(C)CNS(=O)(=O)c1cc[c]c(C#N)c1 + [H] (hydrogen atom); 114.9
C-H: CC(C)CNS(=O)(=O)c1[c]ccc(C#N)c1 + [H] (hydrogen atom); 114.8
C-H: CC(C)CNS(=O)(=O)c1c[c]cc(C#N)c1 + [H] (hydrogen atom); 113.8
C-H: [CH2]C(C)CNS(=O)(=O)c1cccc(C#N)c1 + [H] (hydrogen atom); 101.7
N-H: CC(C)C[N]S(=O)(=O)c1cccc(C#N)c1 + [H] (hydrogen atom); 100.8
C-H: C[C](C)CNS(=O)(=O)c1cccc(C#N)c1 + [H] (hydrogen atom); 97.3
C-H: CC(C)[CH]NS(=O)(=O)c1cccc(C#N)c1 + [H] (hydrogen atom); 94.8
C-N: [CH2]C(C)C + N#Cc1cccc(S([NH])(=O)=O)c1; 91.2
C-C: [CH3] (methyl radical) + C[CH]CNS(=O)(=O)c1cccc(C#N)c1; 89.2
C-C: C[CH]C (isopropyl radical) + [CH2]NS(=O)(=O)c1cccc(C#N)c1; 84.5
C-S: CC(C)CN[S](=O)=O + N#Cc1c[c]ccc1; 83.6
N-S: CC(C)C[NH] + N#Cc1cccc([S](=O)=O)c1; 75.6

**CC(C)CNS(=O)(=O)c1cccc(C(=O)O)c1**

C-H: CC(C)CNS(=O)(=O)c1[c]c(C(=O)O)ccc1 + [H] (hydrogen atom); 115.1
C-H: CC(C)CNS(=O)(=O)c1cc[c]c(C(=O)O)c1 + [H] (hydrogen atom); 114.6
C-H: CC(C)CNS(=O)(=O)c1[c]ccc(C(=O)O)c1 + [H] (hydrogen atom); 114.5
C-H: CC(C)CNS(=O)(=O)c1c[c]cc(C(=O)O)c1 + [H] (hydrogen atom); 113.5
O-H: CC(C)CNS(=O)(=O)c1cccc(C([O])=O)c1 + [H] (hydrogen atom); 110.3
C-O: CC(C)CNS(=O)(=O)c1cccc([C]=O)c1 + [OH] (hydroxyl radical); 110.1
C-C: CC(C)CNS(=O)(=O)c1c[c]ccc1 + O=[C]O; 106.5
C-H: [CH2]C(C)CNS(=O)(=O)c1cccc(C(=O)O)c1 + [H] (hydrogen atom); 102.0
N-H: CC(C)C[N]S(=O)(=O)c1cccc(C(=O)O)c1 + [H] (hydrogen atom); 101.1
C-H: C[C](C)CNS(=O)(=O)c1cccc(C(=O)O)c1 + [H] (hydrogen atom); 97.3
C-H: CC(C)[CH]NS(=O)(=O)c1cccc(C(=O)O)c1 + [H] (hydrogen atom); 94.9
C-N: [CH2]C(C)C + [NH]S(=O)(=O)c1cccc(C(=O)O)c1; 90.8
C-C: [CH3] (methyl radical) + C[CH]CNS(=O)(=O)c1cccc(C(=O)O)c1; 89.2
C-C: C[CH]C (isopropyl radical) + [CH2]NS(=O)(=O)c1cccc(C(=O)O)c1; 84.3
C-S: CC(C)CN[S](=O)=O + O=C(O)c1c[c]ccc1; 84.2
N-S: CC(C)C[NH] + O=C(O)c1cccc([S](=O)=O)c1; 75.0

**CC(C)CNS(=O)(=O)c1cccc(C(C)(C)C)c1**

C-H: CC(C)CNS(=O)(=O)c1[c]ccc(C(C)(C)C)c1 + [H] (hydrogen atom); 114.6
C-H: CC(C)CNS(=O)(=O)c1c[c]cc(C(C)(C)C)c1 + [H] (hydrogen atom); 112.7
C-H: CC(C)CNS(=O)(=O)c1[c]c(C(C)(C)C)ccc1 + [H] (hydrogen atom); 112.7
C-H: CC(C)CNS(=O)(=O)c1cc[c]c(C(C)(C)C)c1 + [H] (hydrogen atom); 111.7
C-H: [CH2]C(C)(C)c1cccc(S(=O)(=O)NCC(C)C)c1 + [H] (hydrogen atom); 102.3
N-H: CC(C)C[N]S(=O)(=O)c1cccc(C(C)(C)C)c1 + [H] (hydrogen atom); 102.2
C-H: [CH2]C(C)CNS(=O)(=O)c1cccc(C(C)(C)C)c1 + [H] (hydrogen atom); 102.0
C-C: CC(C)CNS(=O)(=O)c1c[c]ccc1 + C[C](C)C (tert-butyl radical); 99.6
C-H: C[C](C)CNS(=O)(=O)c1cccc(C(C)(C)C)c1 + [H] (hydrogen atom); 97.3
C-H: CC(C)[CH]NS(=O)(=O)c1cccc(C(C)(C)C)c1 + [H] (hydrogen atom); 94.5
C-N: [CH2]C(C)C + CC(C)(C)c1cccc(S([NH])(=O)=O)c1; 90.5
C-C: [CH3] (methyl radical) + C[CH]CNS(=O)(=O)c1cccc(C(C)(C)C)c1; 89.2
C-S: CC(C)CN[S](=O)=O + CC(C)(C)c1c[c]ccc1; 85.3
C-C: C[CH]C (isopropyl radical) + [CH2]NS(=O)(=O)c1cccc(C(C)(C)C)c1; 84.3
C-C: C[C](C)c1cccc(S(=O)(=O)NCC(C)C)c1 + [CH3] (methyl radical); 76.1
N-S: CC(C)C[NH] + CC(C)(C)c1cccc([S](=O)=O)c1; 74.4

**CC(C)CNS(=O)(=O)c1cccc(C(N)=O)c1**

C-H: CC(C)CNS(=O)(=O)c1[c]ccc(C(N)=O)c1 + [H] (hydrogen atom); 114.4
C-H: CC(C)CNS(=O)(=O)c1c[c]cc(C(N)=O)c1 + [H] (hydrogen atom); 113.3
C-H: CC(C)CNS(=O)(=O)c1[c]c(C(N)=O)ccc1 + [H] (hydrogen atom); 112.5
C-H: CC(C)CNS(=O)(=O)c1cc[c]c(C(N)=O)c1 + [H] (hydrogen atom); 112.2
N-H: CC(C)CNS(=O)(=O)c1cccc(C([NH])=O)c1 + [H] (hydrogen atom); 111.4
C-H: [CH2]C(C)CNS(=O)(=O)c1cccc(C(N)=O)c1 + [H] (hydrogen atom); 102.0
C-C: CC(C)CNS(=O)(=O)c1c[c]ccc1 + N[C]=O; 101.1
N-H: CC(C)C[N]S(=O)(=O)c1cccc(C(N)=O)c1 + [H] (hydrogen atom); 100.9
C-N: CC(C)CNS(=O)(=O)c1cccc([C]=O)c1 + [NH2] (amino radical); 99.5
C-H: C[C](C)CNS(=O)(=O)c1cccc(C(N)=O)c1 + [H] (hydrogen atom); 97.3
C-H: CC(C)[CH]NS(=O)(=O)c1cccc(C(N)=O)c1 + [H] (hydrogen atom); 95.2
C-N: [CH2]C(C)C + [NH]S(=O)(=O)c1cccc(C(N)=O)c1; 91.0
C-C: [CH3] (methyl radical) + C[CH]CNS(=O)(=O)c1cccc(C(N)=O)c1; 89.2
C-S: CC(C)CN[S](=O)=O + NC(=O)c1c[c]ccc1; 85.0
C-C: C[CH]C (isopropyl radical) + [CH2]NS(=O)(=O)c1cccc(C(N)=O)c1; 84.5
N-S: CC(C)C[NH] + NC(=O)c1cccc([S](=O)=O)c1; 75.0

**CC(C)CNS(=O)(=O)c1cccc(C2CC2)c1**

C-H: CC(C)CNS(=O)(=O)c1[c]ccc(C2CC2)c1 + [H] (hydrogen atom); 114.7
C-H: CC(C)CNS(=O)(=O)c1[c]c(C2CC2)ccc1 + [H] (hydrogen atom); 113.6
C-C: CC(C)CNS(=O)(=O)c1c[c]ccc1 + [CH]1CC1; 113.5
C-H: CC(C)CNS(=O)(=O)c1c[c]cc(C2CC2)c1 + [H] (hydrogen atom); 112.9
C-H: CC(C)CNS(=O)(=O)c1cc[c]c(C2CC2)c1 + [H] (hydrogen atom); 112.4
C-H: CC(C)CNS(=O)(=O)c1cccc(C2[CH]C2)c1 + [H] (hydrogen atom); 108.4
C-H: [CH2]C(C)CNS(=O)(=O)c1cccc(C2CC2)c1 + [H] (hydrogen atom); 101.9
N-H: CC(C)C[N]S(=O)(=O)c1cccc(C2CC2)c1 + [H] (hydrogen atom); 101.4
C-H: CC(C)CNS(=O)(=O)c1cccc([C]2CC2)c1 + [H] (hydrogen atom); 98.3
C-H: C[C](C)CNS(=O)(=O)c1cccc(C2CC2)c1 + [H] (hydrogen atom); 97.3
C-H: CC(C)[CH]NS(=O)(=O)c1cccc(C2CC2)c1 + [H] (hydrogen atom); 95.1
C-N: [CH2]C(C)C + [NH]S(=O)(=O)c1cccc(C2CC2)c1; 90.4
C-C: [CH3] (methyl radical) + C[CH]CNS(=O)(=O)c1cccc(C2CC2)c1; 89.1
C-S: CC(C)CN[S](=O)=O + [c]1cccc(C2CC2)c1; 85.0
C-C: C[CH]C (isopropyl radical) + [CH2]NS(=O)(=O)c1cccc(C2CC2)c1; 84.2
N-S: CC(C)C[NH] + O=[S](=O)c1cccc(C2CC2)c1; 74.3